**Bond dissociation enthalpies of COCc1cccc(CB(O)O)c1 (computed, isolated molecules, 298.15 K, ±0.6 kcal/mol)**

bond: radicals formed, bond dissociation enthalpy (kcal/mol)
C-O: [CH3] + [O]Cc1cccc(CB(O)O)c1, 83.8
C-O: C[O] + [CH2]c1cccc(CB(O)O)c1, 72.8
C-C: [CH2]OC + OB(O)Cc1c[c]ccc1, 98.9
C-C: COCc1c[c]ccc1 + [CH2]B(O)O, 100.0
C-B: [CH2]c1cccc(COC)c1 + O[B]O, 93.0
B-O: COCc1cccc(C[B]O)c1 + [OH], 150.0
C-H: [CH2]OCc1cccc(CB(O)O)c1 + [H], 96.1
C-H: CO[CH]c1cccc(CB(O)O)c1 + [H], 83.0
C-H: COCc1[c]ccc(CB(O)O)c1 + [H], 113.1
C-H: COCc1c[c]cc(CB(O)O)c1 + [H], 112.4
C-H: COCc1cc[c]c(CB(O)O)c1 + [H], 112.5
C-H: COCc1cccc([CH]B(O)O)c1 + [H], 87.1
O-H: COCc1cccc(CB([O])O)c1 + [H], 114.6
C-H: COCc1[c]c(CB(O)O)ccc1 + [H], 112.3